# Reaction energies, computed (isolated molecules, 298.15 K, ±0.6 kcal/mol)

reaction	heat of reaction (kcal/mol)	Gibbs energy of reaction (kcal/mol)	log10 K
Clc1cncs1 + nitric acid, O[N+](=O)[O-] -> O=[N+]([O-])c1ncc(Cl)s1 + water, O	-23.2	-22.0	16.1
Clc1cncs1 + nitric acid, O[N+](=O)[O-] -> O=[N+]([O-])c1ncsc1Cl + water, O	-21.9	-20.5	15.1
Clc1cncs1 + chlorine, ClCl -> Clc1cnc(Cl)s1 + hydrogen chloride, Cl	-26.6	-26.2	19.2
Clc1cncs1 + chlorine, ClCl -> Clc1ncsc1Cl + hydrogen chloride, Cl	-26.9	-26.5	19.4
FC(F)(F)c1cncs1 + chlorine, ClCl -> FC(F)(F)c1scnc1Cl + hydrogen chloride, Cl	-25.6	-24.9	18.3
FC(F)(F)c1cncs1 + methane, C -> Cc1cncs1 + fluoroform, FC(F)F	1.7	-0.2	0.1
FC(F)(F)c1cncs1 + nitric acid, O[N+](=O)[O-] -> O=[N+]([O-])c1ncsc1C(F)(F)F + water, O	-19.8	-18.0	13.2
FC(F)(F)c1cncs1 + chlorine, ClCl -> FC(F)(F)c1cnc(Cl)s1 + hydrogen chloride, Cl	-26.2	-25.7	18.9
FC(F)(F)c1cncs1 + nitric acid, O[N+](=O)[O-] -> O=[N+]([O-])c1ncc(C(F)(F)F)s1 + water, O	-21.4	-20.2	14.8
FC(F)c1cncs1 + chlorine, ClCl -> FC(F)(Cl)c1cncs1 + hydrogen chloride, Cl	-28.0	-27.0	19.8
FC(F)c1cncs1 + chlorine, ClCl -> FC(F)c1scnc1Cl + hydrogen chloride, Cl	-27.3	-26.7	19.6
FC(F)c1cncs1 + chlorine, ClCl -> FC(F)c1cnc(Cl)s1 + hydrogen chloride, Cl	-26.4	-26.0	19.0
FC(F)c1cncs1 + methane, C -> Cc1cncs1 + FCF	3.7	1.9	-1.4
FC(F)c1cncs1 + nitric acid, O[N+](=O)[O-] -> O=[N+]([O-])c1ncsc1C(F)F + water, O	-23.6	-21.9	16.1
FC(F)c1cncs1 + nitric acid, O[N+](=O)[O-] -> O=[N+]([O-])c1ncc(C(F)F)s1 + water, O	-22.0	-20.8	15.2
FCc1cncs1 + nitric acid, O[N+](=O)[O-] -> O=[N+]([O-])c1ncsc1CF + water, O	-24.9	-23.3	17.1
FCc1cncs1 + chlorine, ClCl -> FC(Cl)c1cncs1 + hydrogen chloride, Cl	-30.5	-29.6	21.7
FCc1cncs1 + chlorine, ClCl -> FCc1scnc1Cl + hydrogen chloride, Cl	-29.1	-28.5	20.9
FCc1cncs1 + methane, C -> fluoromethane, CF + Cc1cncs1	1.6	0.5	-0.4
FCc1cncs1 + nitric acid, O[N+](=O)[O-] -> O=[N+]([O-])c1ncc(CF)s1 + water, O	-23.3	-22.0	16.1
FCc1cncs1 + chlorine, ClCl -> FCc1cnc(Cl)s1 + hydrogen chloride, Cl	-26.6	-26.1	19.1
Fc1ccc(-c2cncs2)cc1 + chlorine, ClCl -> Fc1ccc(-c2cnc(Cl)s2)cc1 + hydrogen chloride, Cl	-26.9	-26.4	19.3
Fc1ccc(-c2cncs2)cc1 + nitric acid, O[N+](=O)[O-] -> O=[N+]([O-])c1ncsc1-c1ccc(F)cc1 + water, O	-23.4	-21.9	16.0
Fc1ccc(-c2cncs2)cc1 + nitric acid, O[N+](=O)[O-] -> O=[N+]([O-])c1cc(-c2cncs2)ccc1F + water, O	-22.4	-21.0	15.4
Fc1ccc(-c2cncs2)cc1 + chlorine, ClCl -> Fc1ccc(-c2scnc2Cl)cc1 + hydrogen chloride, Cl	-27.4	-26.7	19.6
N#CCc1cncs1 + water, O -> NC(=O)Cc1cncs1	-20.3	-9.2	6.8
N#CCc1cncs1 + chlorine, ClCl -> N#CCc1cnc(Cl)s1 + hydrogen chloride, Cl	-26.5	-26.0	19.1
N#CCc1cncs1 + methane, C -> hydrogen cyanide, C#N + CCc1cncs1	5.9	5.4	-4.0
N#CCc1cncs1 + nitric acid, O[N+](=O)[O-] -> N#CCc1cnc([N+](=O)[O-])s1 + water, O	-22.5	-21.2	15.5
N#CCc1cncs1 + nitric acid, O[N+](=O)[O-] -> N#CCc1scnc1[N+](=O)[O-] + water, O	-24.2	-22.6	16.6
N#CCc1cncs1 + chlorine, ClCl -> N#CC(Cl)c1cncs1 + hydrogen chloride, Cl	-22.4	-21.8	16.0
N#CCc1cncs1 + methane, C -> acetonitrile, CC#N + Cc1cncs1	-2.2	-3.5	2.6
N#CCc1cncs1 + chlorine, ClCl -> N#CCc1scnc1Cl + hydrogen chloride, Cl	-28.0	-27.5	20.1